Acidities (computed, gas phase, 298.15 K, ±0.5 kcal/mol)

**COC(CO)COC(F)(F)F**

ion formed,atom,deprotonation enthalpy (kcal/mol)
COC(C[O-])COC(F)(F)F,O,364.1

**COC(CO)CSC**

ion formed,atom,deprotonation enthalpy (kcal/mol)
COC(C[O-])CSC,O,367.8

**COCC(Br)CO**

ion formed,atom,deprotonation enthalpy (kcal/mol)
COCC(Br)C[O-],O,364.0